Computed reaction energies (gas phase, 298.15 K, machine-learned potential, ±3 kJ/mol)

| reaction | ΔH (kJ/mol) |
| --- | --- |
| CN1CCC(C(F)(F)F)CC1 + C ⇌ CC1CCN(C)CC1 + FC(F)F | 40.4 |
| CN1CCC(C(F)(F)F)CC1 + ClCl ⇌ CN1CCC(C(F)(F)F)C(Cl)C1 + Cl | -110.7 |
| CN1CCC(C(F)(F)F)CC1 + ClCl ⇌ CN1CCC(Cl)(C(F)(F)F)CC1 + Cl | -115.8 |
| CN1CCC(C(N)=O)CC1 + ClCl ⇌ CN1CCC(C(N)=O)CC1Cl + Cl | -155.9 |
| CN1CCC(C(N)=O)CC1 + ClCl ⇌ CN1CCC(C(N)=O)C(Cl)C1 + Cl | -133.7 |
| CN1CCC(C(N)=O)CC1 + C ⇌ CC1CCN(C)CC1 + NC=O | 31.4 |
| CN1CCC(C(N)=O)CC1 + O ⇌ CN1CCC(C(=O)O)CC1 + N | 1.6 |
| CN1CCC(CN)CC1 + ClCl ⇌ CN1CCC(CN)C(Cl)C1 + Cl | -133.8 |
| CN1CCC(CN)CC1 + C ⇌ CC1CCN(C)CC1 + CN | 17.4 |
| CN1CCC(CN)CC1 + ClCl ⇌ NCC1CCN(CCl)CC1 + Cl | -144.2 |
| CN1CCC(CO)CC1 + ClCl ⇌ CN1CCC(CO)CC1Cl + Cl | -153.7 |
| CN1CCC(CO)CC1 + C ⇌ CC1CCN(C)CC1 + CO | 22.3 |
| CN1CCC(CO)CC1 + ClCl ⇌ CN1CCC(C(O)Cl)CC1 + Cl | -146.1 |
| CN1CCC(CO)CC1 ⇌ C=C1CCN(C)CC1 + O | 29.3 |
| CN1CCC(CO)CC1 ⇌ CN1CCC(C=O)CC1 + [H][H] | 71.4 |
| CN1CCC(Cc2ccccc2)CC1 + ClCl ⇌ CN1CCC(Cc2cccc(Cl)c2)CC1 + Cl | -124.6 |
| CN1CCC(Cc2ccccc2)CC1 + C ⇌ CC1CCN(C)CC1 + Cc1ccccc1 | 13.9 |
| CN1CCC(Cc2ccccc2)CC1 + O[N+](=O)[O-] ⇌ CN1CCC(Cc2cccc([N+](=O)[O-])c2)CC1 + O | -130.1 |
| CN1CCC(Cc2ccccc2)CC1 + O[N+](=O)[O-] ⇌ CN1CCC(Cc2ccc([N+](=O)[O-])cc2)CC1 + O | -130.6 |
| CN1CCC(Cc2ccccc2)CC1 + ClCl ⇌ CN1CCC(C(Cl)c2ccccc2)CC1 + Cl | -125.8 |
| CN1CCC(Cc2ccccc2)CC1 + ClCl ⇌ CN1CCC(Cl)(Cc2ccccc2)CC1 + Cl | -137.2 |
| CN1CCC(N(C)C)CC1 + ClCl ⇌ CN1CCC(N(C)CCl)CC1 + Cl | -148.2 |
| CN1CCC(N(C)C)CC1 + ClCl ⇌ CN(C)C1CCN(CCl)CC1 + Cl | -143.1 |
| CN1CCC(N)CC1 + ClCl ⇌ CN1CCC(N)(Cl)CC1 + Cl | -157.3 |
| CN1CCC(N)CC1 + ClCl ⇌ CN1CCC(N)CC1Cl + Cl | -153.3 |